Bond dissociation enthalpies of C=Cc1ccncc1 (computed, gas phase, 298.15 K, from a machine-learned potential, ±0.5 kcal/mol):

bond	radicals formed	bond dissociation enthalpy (kcal/mol)
C-C	[CH]=C + [c]1ccncc1	115.3
C-H	[CH]=Cc1ccncc1 + [H]	111.1
C-H	C=[C]c1ccncc1 + [H]	103.7
C-H	C=Cc1[c]cncc1 + [H]	112.7
C-H	C=Cc1c[c]ncc1 + [H]	107.4